Tautomers, calculated (isolated molecules, 298.15 K, machine-learned potential, ±0.014 eV)

| tautomer A | tautomer B | ΔH (A to B) (eV) | ΔG (A to B) (eV) |
| --- | --- | --- | --- |
| CC(OO)C(N)=O | CC(OO)C(=N)O | 0.555 | 0.565 |
| CC(OO)C(N)=O | CC(OO)=C(N)O | 1.072 | 1.060 |
| COC(=O)CCOO | COC(O)=CCOO | 1.091 | 1.043 |